Effects of one substituent, calculated (isolated molecules, 298.15 K, from a machine-learned potential, ±2 kJ/mol)

Bond dissociation enthalpy

| substituent | molecule | product | bond dissociation enthalpy (kJ/mol) |
| --- | --- | --- | --- |
| 4-pyridyl | OC(Cc1ccncc1)c1ccco1 | O[C](Cc1ccncc1)c1ccco1 + [H] | 341 |
| methoxy | COCC(O)c1ccco1 | COC[C](O)c1ccco1 + [H] | 345 |
| ethynyl | C#CCC(O)c1ccco1 | C#CC[C](O)c1ccco1 + [H] | 346 |
| methylthio | CSCC(O)c1ccco1 | CSC[C](O)c1ccco1 + [H] | 339 |
| carboxy | O=C(O)CC(O)c1ccco1 | O=C(O)C[C](O)c1ccco1 + [H] | 349 |
| H | CC(O)c1ccco1 | C[C](O)c1ccco1 + [H] | 333 |

| substituent | molecule | product | bond dissociation enthalpy (kJ/mol) |
| --- | --- | --- | --- |
| ethynyl | C#Cc1cccc(NCC2CC2)c1 | C#Cc1[c]ccc(NCC2CC2)c1 + [H] | 481 |
| carbamoyl | NC(=O)c1cccc(NCC2CC2)c1 | NC(=O)c1[c]ccc(NCC2CC2)c1 + [H] | 468 |
| methyl | Cc1cccc(NCC2CC2)c1 | Cc1[c]ccc(NCC2CC2)c1 + [H] | 475 |
| methoxy | COc1cccc(NCC2CC2)c1 | COc1[c]ccc(NCC2CC2)c1 + [H] | 475 |
| nitro | O=[N+]([O-])c1cccc(NCC2CC2)c1 | O=[N+]([O-])c1[c]ccc(NCC2CC2)c1 + [H] | 487 |
| cyano | N#Cc1cccc(NCC2CC2)c1 | N#Cc1[c]ccc(NCC2CC2)c1 + [H] | 483 |
| methylsulfonyl | CS(=O)(=O)c1cccc(NCC2CC2)c1 | CS(=O)(=O)c1[c]ccc(NCC2CC2)c1 + [H] | 483 |
| carboxy | O=C(O)c1cccc(NCC2CC2)c1 | O=C(O)c1[c]ccc(NCC2CC2)c1 + [H] | 480 |

Deprotonation enthalpy

| substituent | molecule | product | deprotonation enthalpy (kJ/mol) |
| --- | --- | --- | --- |
| hydroxy | COC(=O)CCc1cccc(O)c1 | COC(=O)[CH-]Cc1cccc(O)c1 | 1525 |
| methyl | COC(=O)CCc1cccc(C)c1 | COC(=O)[CH-]Cc1cccc(C)c1 | 1536 |
| methylthio | COC(=O)CCc1cccc(SC)c1 | COC(=O)[CH-]Cc1cccc(SC)c1 | 1521 |
| ethynyl | C#Cc1cccc(CCC(=O)OC)c1 | C#Cc1cccc(C[CH-]C(=O)OC)c1 | 1524 |
| chloro | COC(=O)CCc1cccc(Cl)c1 | COC(=O)[CH-]Cc1cccc(Cl)c1 | 1520 |
| cyclopropyl | COC(=O)CCc1cccc(C2CC2)c1 | COC(=O)[CH-]Cc1cccc(C2CC2)c1 | 1530 |
| dimethylamino | COC(=O)CCc1cccc(N(C)C)c1 | COC(=O)[CH-]Cc1cccc(N(C)C)c1 | 1535 |
| acetyl | COC(=O)CCc1cccc(C(C)=O)c1 | COC(=O)[CH-]Cc1cccc(C(C)=O)c1 | 1510 |